## Tautomers, computed (gas phase, 298.15 K, machine-learned potential, ±2 kJ/mol)

| tautomer A | tautomer B | ΔH (A to B) (kJ/mol) | ΔG (A to B) (kJ/mol) |
| --- | --- | --- | --- |
| C=C(O)N1CC(Cl)C=C1O | CC(=O)N1CC(Cl)CC1=O | -179 | -181 |
| CC(=O)N1CC(Cl)C=C1O | CC(=O)N1CC(Cl)CC1=O | -67 | -67 |
| C=C(O)N1CC(Cl)CC1=O | CC(=O)N1CC(Cl)CC1=O | -73 | -75 |
| CC(=O)N1CC(F)C=C1O | CC(=O)N1CC(F)CC1=O | -66 | -67 |
| C=C(O)N1CC(F)CC1=O | CC(=O)N1CC(F)CC1=O | -72 | -75 |
| C=C(O)N1CC(F)C=C1O | CC(=O)N1CC(F)CC1=O | -180 | -182 |
| C=C(O)N1CC(N(C)C)CC1=O | CC(=O)N1CC(N(C)C)CC1=O | -71 | -74 |
| C=C(O)N1CC(N(C)C)C=C1O | CC(=O)N1CC(N(C)C)CC1=O | -190 | -192 |
| CC(=O)N1CC(N(C)C)C=C1O | CC(=O)N1CC(N(C)C)CC1=O | -76 | -77 |
| C=C(O)N1CC(O)C=C1O | CC(=O)N1CC(O)CC1=O | -182 | -183 |
| CC(=O)N1CC(O)C=C1O | CC(=O)N1CC(O)CC1=O | -67 | -68 |
| C=C(O)N1CC(O)CC1=O | CC(=O)N1CC(O)CC1=O | -73 | -75 |
| CC(=O)N1CC(c2ccccc2)C=C1O | CC(=O)N1CC(c2ccccc2)CC1=O | -76 | -76 |
| C=C(O)N1CC(c2ccccc2)CC1=O | CC(=O)N1CC(c2ccccc2)CC1=O | -70 | -73 |
| C=C(O)N1CC(c2ccccc2)C=C1O | CC(=O)N1CC(c2ccccc2)CC1=O | -190 | -191 |
| CC(=O)NC1C=C(O)N(C(C)(C)C)C1 | CC(=O)NC1CC(=O)N(C(C)(C)C)C1 | -111 | -111 |
| C=C(O)NC1C=C(O)N(C(C)(C)C)C1 | CC(=O)NC1CC(=O)N(C(C)(C)C)C1 | -215 | -218 |
| CC(O)=NC1C=C(O)N(C(C)(C)C)C1 | CC(=O)NC1CC(=O)N(C(C)(C)C)C1 | -163 | -170 |
| C=C(O)NC1CC(=O)N(C(C)(C)C)C1 | CC(=O)NC1CC(=O)N(C(C)(C)C)C1 | -103 | -107 |
| CC(O)=NC1CC(=O)N(C(F)(F)F)C1 | CC(=O)NC1CC(=O)N(C(F)(F)F)C1 | -51 | -52 |
| CC(O)=NC1C=C(O)N(C(F)(F)F)C1 | CC(=O)NC1CC(=O)N(C(F)(F)F)C1 | -147 | -148 |
| C=C(O)NC1C=C(O)N(C(F)(F)F)C1 | CC(=O)NC1CC(=O)N(C(F)(F)F)C1 | -192 | -197 |
| C=C(O)NC1CC(=O)N(C(F)(F)F)C1 | CC(=O)NC1CC(=O)N(C(F)(F)F)C1 | -102 | -107 |
| C=C(O)NC1CC(=O)N(C=O)C1 | CC(=O)NC1CC(=O)N(C=O)C1 | -102 | -107 |
| CC(O)=NC1C=C(O)N(C=O)C1 | CC(=O)NC1CC(=O)N(C=O)C1 | -129 | -134 |
| C=C(O)NC1C=C(O)N(C=O)C1 | CC(=O)NC1CC(=O)N(C=O)C1 | -174 | -180 |
| CC(=O)NC1C=C(O)N(C=O)C1 | CC(=O)NC1CC(=O)N(C=O)C1 | -70 | -72 |
| CC(O)=NC1C=C(O)N(CN)C1 | CC(=O)NC1CC(=O)N(CN)C1 | -157 | -162 |
| CC(=O)NC1C=C(O)N(CN)C1 | CC(=O)NC1CC(=O)N(CN)C1 | -92 | -97 |
| C=C(O)NC1CC(=O)N(CN)C1 | CC(=O)NC1CC(=O)N(CN)C1 | -103 | -107 |
| C=C(O)NC1C=C(O)N(CN)C1 | CC(=O)NC1CC(=O)N(CN)C1 | -206 | -214 |
| C=C(O)NC1C=C(O)N(Cl)C1 | CC(=O)NC1CC(=O)N(Cl)C1 | -187 | -192 |
| C=C(O)NC1CC(=O)N(Cl)C1 | CC(=O)NC1CC(=O)N(Cl)C1 | -103 | -108 |
| CC(=O)NC1C=C(O)N(Cl)C1 | CC(=O)NC1CC(=O)N(Cl)C1 | -83 | -84 |
| CC(O)=NC1C=C(O)N(Cl)C1 | CC(=O)NC1CC(=O)N(Cl)C1 | -142 | -145 |
| CC(=O)NC1C=C(O)N(F)C1 | CC(=O)NC1CC(=O)N(F)C1 | -59 | -57 |
| CC(O)=NC1C=C(O)N(F)C1 | CC(=O)NC1CC(=O)N(F)C1 | -118 | -118 |
| CC(O)=NC1CC(=O)N(F)C1 | CC(=O)NC1CC(=O)N(F)C1 | -49 | -50 |
| C=C(O)NC1C=C(O)N(F)C1 | CC(=O)NC1CC(=O)N(F)C1 | -163 | -166 |
| CC(O)=NC1C=C(O)N(N(C)C)C1 | CC(=O)NC1CC(=O)N(N(C)C)C1 | -143 | -152 |
| CC(O)=NC1CC(=O)N(N(C)C)C1 | CC(=O)NC1CC(=O)N(N(C)C)C1 | -53 | -55 |
| C=C(O)NC1CC(=O)N(N(C)C)C1 | CC(=O)NC1CC(=O)N(N(C)C)C1 | -103 | -108 |
| CC(=O)NC1C=C(O)N(N(C)C)C1 | CC(=O)NC1CC(=O)N(N(C)C)C1 | -85 | -87 |